Reaction thermochemistry, calculated (gas phase, 298.15 K, from a machine-learned potential, ±3 kJ/mol)

reaction	type	reaction enthalpy (kJ/mol)	ΔG (kJ/mol)
CC(C)CC(C)CCN + C (methane) -> CCCC(C)C + CCCN	exchange of groups with methane	14.5	1.9
CC(C)c1nccc2nonc12 + O[N+](=O)[O-] (nitric acid) -> CC(C)c1ncc([N+](=O)[O-])c2nonc12 + O (water)	nitration of the aromatic ring with nitric acid	-95.4	-90.1
N#CC1CN(C2CC2)CCO1 + O (water) -> NC(=O)C1CN(C2CC2)CCO1	addition of water to the C≡N bond	-96.9	-49.3
ClC1COOO1 + ClCl (chlorine) -> ClC1(Cl)COOO1 + Cl (hydrogen chloride)	chlorination of a saturated carbon	-101.0	-98.7
ONc1ccccc1F + ClCl (chlorine) -> ONc1cc(Cl)ccc1F + Cl (hydrogen chloride)	chlorination of the aromatic ring	-120.2	-118.2
COc1cccc(C(=O)NCSC)c1 + ClCl (chlorine) -> COc1ccc(Cl)c(C(=O)NCSC)c1 + Cl (hydrogen chloride)	chlorination of the aromatic ring	-112.7	-109.8
CC(C)(C)CC=CCCO + ClCl (chlorine) -> CC(C)(CCl)CC=CCCO + Cl (hydrogen chloride)	chlorination of a saturated carbon	-120.8	-117.1
O=[N+]([O-])CO[SiH3] + 3 [H][H] (hydrogen) -> NCO[SiH3] + 2 O (water)	reduction of the nitro group with hydrogen	-451.8	-440.6